Computed conformers of CNC1(NC)CC[C@]1(C=O)/N=C/[C@H]1CCCN(C(=O)O)C1 (isolated molecules, atoms numbered as in the SMILES, hydrogens last, ±0.1 kcal/mol):

conformer: shape | ΔE (kcal/mol)
1: C1-N2-C3-N4 -63°; N2-C3-N4-C5 -41°; C7-C8-C9-O10 -3°; C7-C8-N11-C12 11°; N11-C12-C13-C14 -112° | 0.00
2: C1-N2-C3-N4 164°; N2-C3-N4-C5 64°; C7-C8-C9-O10 38°; C7-C8-N11-C12 -161°; N11-C12-C13-C14 -120° | 1.54
3: C1-N2-C3-N4 -59°; N2-C3-N4-C5 -44°; C7-C8-C9-O10 -118°; C7-C8-N11-C12 44°; N11-C12-C13-C14 -128° | 2.52
4: C1-N2-C3-N4 53°; N2-C3-N4-C5 -95°; C7-C8-C9-O10 3°; C7-C8-N11-C12 15°; N11-C12-C13-C14 109° | 3.40
5: C1-N2-C3-N4 -93°; N2-C3-N4-C5 51°; C7-C8-C9-O10 -141°; C7-C8-N11-C12 -172°; N11-C12-C13-C14 -9° | 6.04